## Electron affinities of radicals (computed, isolated molecules, 298.15 K, from a machine-learned potential, ±0.5 kcal/mol)

radical           anion              electron affinity (kcal/mol)
[C]#Cc1cc(OC)on1  [C-]#Cc1cc(OC)on1  82.2